Conformers (computed, isolated molecules, atoms numbered as in the SMILES, hydrogens last, ±0.004 eV)

**C#C[C@@H]1CC[C@@H]1c1ccncc1**

| conformer | shape | ΔE (eV) |
| --- | --- | --- |
| 1 | C5-C6-C7-C8 -157° | 0.000 |
| 2 | C5-C6-C7-C8 -20° | 0.016 |

**C#C[C@@]12CCOC[C@@H](NC(C)=O)C[C@H]1CCSCC2**

| conformer | shape | ΔE (eV) |
| --- | --- | --- |
| 1 | C7-C8-N9-C10 -154°; C8-N9-C10-C11 -179° | 0.000 |
| 2 | C7-C8-N9-C10 -155°; C8-N9-C10-C11 -178° | 0.026 |
| 3 | C7-C8-N9-C10 -154°; C8-N9-C10-C11 -179° | 0.026 |
| 4 | C7-C8-N9-C10 -82°; C8-N9-C10-C11 176° | 0.034 |
| 5 | C7-C8-N9-C10 -87°; C8-N9-C10-C11 173° | 0.076 |

**C#C[C@@]12CCOC[C@H](NC(C)=O)C[C@@H]1CCSCC2**

| conformer | shape | ΔE (eV) |
| --- | --- | --- |
| 1 | C7-C8-N9-C10 79°; C8-N9-C10-C11 -173° | 0.000 |
| 2 | C7-C8-N9-C10 156°; C8-N9-C10-C11 177° | 0.030 |
| 3 | C7-C8-N9-C10 74°; C8-N9-C10-C11 -175° | 0.059 |
| 4 | C7-C8-N9-C10 155°; C8-N9-C10-C11 177° | 0.104 |
| 5 | C7-C8-N9-C10 78°; C8-N9-C10-C11 -177° | 0.130 |

**C#C[C@@]12CCOC[C@H](NC(C)=O)C[C@H]1CCSCC2**

| conformer | shape | ΔE (eV) |
| --- | --- | --- |
| 1 | C7-C8-N9-C10 161°; C8-N9-C10-C11 176° | 0.000 |
| 2 | C7-C8-N9-C10 162°; C8-N9-C10-C11 174° | 0.001 |
| 3 | C7-C8-N9-C10 92°; C8-N9-C10-C11 -179° | 0.140 |
| 4 | C7-C8-N9-C10 98°; C8-N9-C10-C11 -180° | 0.149 |
| 5 | C7-C8-N9-C10 157°; C8-N9-C10-C11 -18° | 0.167 |

**O=C(O[C@@H]1CC[C@@H]2C[C@@H]21)c1cc(Oc2ccc[nH]2)ccc1C(F)F**

| conformer | shape | ΔE (eV) |
| --- | --- | --- |
| 1 | O1-C2-O3-C4 4°; C2-O3-C4-C5 -171°; O1-C2-C10-C11 -154°; C11-C12-O13-C14 -5°; C12-O13-C14-C15 97° | 0.000 |
| 2 | O1-C2-O3-C4 -6°; C2-O3-C4-C5 -71°; O1-C2-C10-C11 -25°; C11-C12-O13-C14 1°; C12-O13-C14-C15 -95° | 0.016 |
| 3 | O1-C2-O3-C4 1°; C2-O3-C4-C5 -169°; O1-C2-C10-C11 -160°; C11-C12-O13-C14 179°; C12-O13-C14-C15 91° | 0.025 |
| 4 | O1-C2-O3-C4 -7°; C2-O3-C4-C5 -73°; O1-C2-C10-C11 -23°; C11-C12-O13-C14 -3°; C12-O13-C14-C15 92° | 0.029 |
| 5 | O1-C2-O3-C4 0°; C2-O3-C4-C5 -79°; O1-C2-C10-C11 -161°; C11-C12-O13-C14 -179°; C12-O13-C14-C15 -94° | 0.030 |

**O=C(O[C@@H]1CC[C@H]2C[C@H]21)c1cc(Oc2ccc[nH]2)ccc1C(F)F**

| conformer | shape | ΔE (eV) |
| --- | --- | --- |
| 1 | O1-C2-O3-C4 5°; C2-O3-C4-C5 -170°; O1-C2-C10-C11 -153°; C11-C12-O13-C14 -2°; C12-O13-C14-C15 95° | 0.000 |
| 2 | O1-C2-O3-C4 1°; C2-O3-C4-C5 -170°; O1-C2-C10-C11 152°; C11-C12-O13-C14 178°; C12-O13-C14-C15 93° | 0.027 |
| 3 | O1-C2-O3-C4 1°; C2-O3-C4-C5 -170°; O1-C2-C10-C11 152°; C11-C12-O13-C14 -178°; C12-O13-C14-C15 -92° | 0.029 |
| 4 | O1-C2-O3-C4 1°; C2-O3-C4-C5 -166°; O1-C2-C10-C11 -151°; C11-C12-O13-C14 -177°; C12-O13-C14-C15 -95° | 0.030 |
| 5 | O1-C2-O3-C4 0°; C2-O3-C4-C5 -80°; O1-C2-C10-C11 166°; C11-C12-O13-C14 -179°; C12-O13-C14-C15 -91° | 0.035 |